Computed proton affinities (gas phase, 298.15 K, ±0.02 eV)

Nc1cccc(C(=O)CCc2ccccc2)c1

ion formed	atom	proton affinity (eV)
Nc1cccc(C(=[OH+])CCc2ccccc2)c1	O	9.378
[NH3+]c1cccc(C(=O)CCc2ccccc2)c1	N	9.301

CC(=O)c1c[nH]c(C=O)n1

ion formed	atom	proton affinity (eV)
CC(=O)c1c[nH]c(C=O)[nH+]1	N	9.254
CC(=O)c1c[nH]c(C=[OH+])n1	O	8.477